# Reaction thermochemistry (calculated, isolated molecules, 298.15 K, machine-learned potential, ±0.02 eV)

reaction: type; reaction enthalpy (eV)
NCOCCCO = C=CCOCN + O: loss of water; 0.445
NCOCCCO + ClCl = NCOC(Cl)CCO + Cl: chlorination of a saturated carbon; -1.472